# Effects of one substituent, computed (isolated molecules, 298.15 K, machine-learned potential, ±0.4 kcal/mol)

## Bond dissociation enthalpy

substituent: molecule, product, bond dissociation enthalpy (kcal/mol)
phenyl: c1ccc(-c2cnc(C3CC3)cn2)cc1, [c]1nc(C2CC2)cnc1-c1ccccc1 + [H], 105.2
amino: Nc1cnc(C2CC2)cn1, Nc1[c]nc(C2CC2)cn1 + [H], 105.5
tert-butyl: CC(C)(C)c1cnc(C2CC2)cn1, CC(C)(C)c1[c]nc(C2CC2)cn1 + [H], 105.8
vinyl: C=Cc1cnc(C2CC2)cn1, C=Cc1[c]nc(C2CC2)cn1 + [H], 106.3
benzyl: c1ccc(Cc2cnc(C3CC3)cn2)cc1, [c]1nc(C2CC2)cnc1Cc1ccccc1 + [H], 106.6
hydroxymethyl: OCc1cnc(C2CC2)cn1, OCc1[c]nc(C2CC2)cn1 + [H], 106.6
cyclopropyl: c1nc(C2CC2)cnc1C1CC1, [c]1nc(C2CC2)cnc1C1CC1 + [H], 106.7
methylthio: CSc1cnc(C2CC2)cn1, CSc1[c]nc(C2CC2)cn1 + [H], 106.7
aminomethyl: NCc1cnc(C2CC2)cn1, NCc1[c]nc(C2CC2)cn1 + [H], 106.9
mercapto: Sc1cnc(C2CC2)cn1, Sc1[c]nc(C2CC2)cn1 + [H], 106.9
methoxy: COc1cnc(C2CC2)cn1, COc1[c]nc(C2CC2)cn1 + [H], 107.3
hydroxy: Oc1cnc(C2CC2)cn1, Oc1[c]nc(C2CC2)cn1 + [H], 107.7
fluoro: Fc1cnc(C2CC2)cn1, Fc1[c]nc(C2CC2)cn1 + [H], 108.0
chloro: Clc1cnc(C2CC2)cn1, Clc1[c]nc(C2CC2)cn1 + [H], 108.3
cyano: N#Cc1cnc(C2CC2)cn1, N#Cc1[c]nc(C2CC2)cn1 + [H], 108.3
acetamido: CC(=O)Nc1cnc(C2CC2)cn1, CC(=O)Nc1[c]nc(C2CC2)cn1 + [H], 108.7
methoxycarbonyl: COC(=O)c1cnc(C2CC2)cn1, COC(=O)c1[c]nc(C2CC2)cn1 + [H], 108.7
acetyl: CC(=O)c1cnc(C2CC2)cn1, CC(=O)c1[c]nc(C2CC2)cn1 + [H], 108.7
nitro: O=[N+]([O-])c1cnc(C2CC2)cn1, O=[N+]([O-])c1[c]nc(C2CC2)cn1 + [H], 109.1
carbamoyl: NC(=O)c1cnc(C2CC2)cn1, NC(=O)c1[c]nc(C2CC2)cn1 + [H], 109.5

carboxy: COCC(N)C(=O)O, [CH2]OC + N[CH]C(=O)O, 68.3
chloromethyl: COCC(N)CCl, [CH2]OC + N[CH]CCl, 78.0
fluoromethyl: COCC(N)CF, [CH2]OC + N[CH]CF, 79.2
aminomethyl: COCC(N)CN, [CH2]OC + N[CH]CN, 79.5
2-oxopropyl: COCC(N)CC(C)=O, [CH2]OC + CC(=O)C[CH]N, 80.1
H: COCCN, [CH2]OC + [CH2]N, 80.2
methyl: COCC(C)N, [CH2]OC + C[CH]N, 80.9
propargyl: C#CCC(N)COC, C#CC[CH]N + [CH2]OC, 81.3
2-hydroxyethyl: COCC(N)CCO, [CH2]OC + N[CH]CCO, 82.1
hydroxy: COCC(N)O, [CH2]OC + N[CH]O, 85.3

## Deprotonation enthalpy

substituent: molecule, product, deprotonation enthalpy (kcal/mol)
nitro: CCC(C)[N+](=O)[O-], CC[C-](C)[N+](=O)[O-], 357.5
azidocarbonyl: CCC(C)C(=O)N=[N+]=[N-], CC[C-](C)C(=O)N=[N+]=[N-], 357.5
peroxycarboxy: CCC(C)C(=O)OO, CC[C-](C)C(=O)OO, 361.2
formyl: CCC(C)C=O, CC[C-](C)C=O, 364.3
acetyl: CCC(C)C(C)=O, CC[C-](C)C(C)=O, 369.7
carboxy: CCC(C)C(=O)O, CC[C-](C)C(=O)O, 370.1
methylsulfonyl: CCC(C)S(C)(=O)=O, CC[C-](C)S(C)(=O)=O, 370.2
methoxycarbonyl: CCC(C)C(=O)OC, CC[C-](C)C(=O)OC, 373.4
carbamoyl: CCC(C)C(N)=O, CC[C-](C)C(N)=O, 377.0
cyano: CCC(C)C#N, CC[C-](C)C#N, 377.1